## Deprotonation enthalpy by substituent, computed (gas phase, 298.15 K, ±0.5 kcal/mol)

substituent: molecule, product, deprotonation enthalpy (kcal/mol)
nitro: C#CCSC[N+](=O)[O-], C#CCS[CH-][N+](=O)[O-], 342.7
formyl: C#CCSCC=O, C#CCS[CH-]C=O, 349.5
methylsulfonyl: C#CCSCS(C)(=O)=O, C#CCS[CH-]S(C)(=O)=O, 350.6
carboxy: C#CCSCC(=O)O, C#CCS[CH-]C(=O)O, 350.6
acetyl: C#CCSCC(C)=O, C#CCS[CH-]C(C)=O, 352.1
cyano: C#CCSCC#N, C#CCS[CH-]C#N, 352.8
methoxycarbonyl: C#CCSCC(=O)OC, C#CCS[CH-]C(=O)OC, 355.4
carbamoyl: C#CCSCC(N)=O, C#CCS[CH-]C(N)=O, 357.2